**Conformers (calculated, isolated molecules, atoms numbered as in the SMILES, hydrogens last, ±0.004 eV)**

CO/C(C)=N\CB(O)O:

conformer: shape | energy above the lowest (eV)
- 1: C1-O2-C3-C4 0°; C3-N5-C6-B7 178°; N5-C6-B7-O8 -180°; C6-B7-O8-H18 -180°; C6-B7-O9-H19 0°; hydrogen bond O9-H···N5 2.11 Å | 0.000
- 2: C1-O2-C3-C4 1°; C3-N5-C6-B7 178°; N5-C6-B7-O8 -179°; C6-B7-O8-H18 0°; C6-B7-O9-H19 0°; hydrogen bond O9-H···N5 2.11 Å | 0.097

CO/C(C)=N/CC(C)(C)C:

- 1: C1-O2-C3-C4 180°; C3-N5-C6-C7 -180°; N5-C6-C7-C8 -180° | 0.000
- 2: C1-O2-C3-C4 179°; C3-N5-C6-C7 112°; N5-C6-C7-C8 58° | 0.021

CO/C(C)=N\CC(F)(F)F:

- 1: C1-O2-C3-C4 0°; C3-N5-C6-C7 -180°; N5-C6-C7-F8 60° | 0.000
- 2: C1-O2-C3-C4 -1°; C3-N5-C6-C7 -100°; N5-C6-C7-F8 61° | 0.041

CO/C(C)=N/CC1CCC1:

- 1: C1-O2-C3-C4 -180°; C3-N5-C6-C7 -180°; N5-C6-C7-C8 52° | 0.000
- 2: C1-O2-C3-C4 -179°; C3-N5-C6-C7 117°; N5-C6-C7-C8 -55° | 0.007
- 3: C1-O2-C3-C4 -179°; C3-N5-C6-C7 128°; N5-C6-C7-C8 -175° | 0.012
- 4: C1-O2-C3-C4 -180°; C3-N5-C6-C7 178°; N5-C6-C7-C8 -173° | 0.015
- 5: C1-O2-C3-C4 -179°; C3-N5-C6-C7 155°; N5-C6-C7-C8 -52° | 0.037

CO/C(C)=N\CC1CCC1:

- 1: C1-O2-C3-C4 0°; C3-N5-C6-C7 180°; N5-C6-C7-C8 -53° | 0.000
- 2: C1-O2-C3-C4 -1°; C3-N5-C6-C7 -179°; N5-C6-C7-C8 173° | 0.015
- 3: C1-O2-C3-C4 -2°; C3-N5-C6-C7 102°; N5-C6-C7-C8 -177° | 0.021
- 4: C1-O2-C3-C4 -4°; C3-N5-C6-C7 87°; N5-C6-C7-C8 65° | 0.029
- 5: C1-O2-C3-C4 -1°; C3-N5-C6-C7 180°; N5-C6-C7-C8 -71° | 0.030

CO/C(C)=N\C[C@@H]1CO1:

- 1: C1-O2-C3-C4 32°; C3-N5-C6-C7 86°; N5-C6-C7-C8 25° | 0.000
- 2: C1-O2-C3-C4 5°; C3-N5-C6-C7 173°; N5-C6-C7-C8 -97° | 0.009
- 3: C1-O2-C3-C4 0°; C3-N5-C6-C7 179°; N5-C6-C7-C8 -99° | 0.009
- 4: C1-O2-C3-C4 -1°; C3-N5-C6-C7 -171°; N5-C6-C7-C8 156° | 0.025
- 5: C1-O2-C3-C4 -8°; C3-N5-C6-C7 98°; N5-C6-C7-C8 -100° | 0.032